**Bond dissociation enthalpy by substituent, calculated (isolated molecules, 298.15 K, ±0.02 eV)**

substituent: molecule | product | bond dissociation enthalpy (eV)
dimethylamino: CN(C)c1ccc(C(F)(F)F)s1 | CN(C)c1c[c]c(C(F)(F)F)s1 + [H] | 5.044
isopropyl: CC(C)c1ccc(C(F)(F)F)s1 | CC(C)c1c[c]c(C(F)(F)F)s1 + [H] | 5.063
ethyl: CCc1ccc(C(F)(F)F)s1 | CCc1c[c]c(C(F)(F)F)s1 + [H] | 5.063
mercapto: FC(F)(F)c1ccc(S)s1 | FC(F)(F)c1[c]cc(S)s1 + [H] | 5.066
acetamido: CC(=O)Nc1ccc(C(F)(F)F)s1 | CC(=O)Nc1c[c]c(C(F)(F)F)s1 + [H] | 5.066
acetyl: CC(=O)c1ccc(C(F)(F)F)s1 | CC(=O)c1c[c]c(C(F)(F)F)s1 + [H] | 5.073
carbamoyl: NC(=O)c1ccc(C(F)(F)F)s1 | NC(=O)c1c[c]c(C(F)(F)F)s1 + [H] | 5.073
H: FC(F)(F)c1cccs1 (2-trifluoromethylthiophene) | FC(F)(F)c1[c]ccs1 + [H] | 5.075
ethynyl: C#Cc1ccc(C(F)(F)F)s1 | C#Cc1c[c]c(C(F)(F)F)s1 + [H] | 5.085
formyl: O=Cc1ccc(C(F)(F)F)s1 | O=Cc1c[c]c(C(F)(F)F)s1 + [H] | 5.085
trifluoromethyl: FC(F)(F)c1ccc(C(F)(F)F)s1 | FC(F)(F)c1[c]cc(C(F)(F)F)s1 + [H] | 5.106
cyano: N#Cc1ccc(C(F)(F)F)s1 | N#Cc1c[c]c(C(F)(F)F)s1 + [H] | 5.110

carbamoyl: CC1CN(C(N)=O)CCO1 | C[C]1CN(C(N)=O)CCO1 + [H] | 4.150
ethyl: CCN1CCOC(C)C1 | CCN1CCO[C](C)C1 + [H] | 4.157
benzyl: CC1CN(Cc2ccccc2)CCO1 | C[C]1CN(Cc2ccccc2)CCO1 + [H] | 4.158
methyl: CC1CN(C)CCO1 | C[C]1CN(C)CCO1 + [H] | 4.161
acetyl: CC(=O)N1CCOC(C)C1 | C[C]1CN(C(C)=O)CCO1 + [H] | 4.162
tert-butyl: CC1CN(C(C)(C)C)CCO1 | C[C]1CN(C(C)(C)C)CCO1 + [H] | 4.162
mercapto: CC1CN(S)CCO1 | C[C]1CN(S)CCO1 + [H] | 4.166
bromo: CC1CN(Br)CCO1 | C[C]1CN(Br)CCO1 + [H] | 4.169
ethynyl: C#CN1CCOC(C)C1 | C#CN1CCO[C](C)C1 + [H] | 4.174
methylthio: CSN1CCOC(C)C1 | CSN1CCO[C](C)C1 + [H] | 4.175
trifluoromethyl: CC1CN(C(F)(F)F)CCO1 | C[C]1CN(C(F)(F)F)CCO1 + [H] | 4.182
formyl: CC1CN(C=O)CCO1 | C[C]1CN(C=O)CCO1 + [H] | 4.184

carbamoyl: NCCNc1cccc(C(N)=O)c1 | NCCNc1cc[c]c(C(N)=O)c1 + [H] | 4.851
dimethylamino: CN(C)c1cccc(NCCN)c1 | CN(C)c1[c]ccc(NCCN)c1 + [H] | 4.860
methyl: Cc1cccc(NCCN)c1 | Cc1[c]ccc(NCCN)c1 + [H] | 4.920
phenyl: NCCNc1cccc(-c2ccccc2)c1 | NCCNc1cc[c]c(-c2ccccc2)c1 + [H] | 4.923
methoxy: COc1cccc(NCCN)c1 | COc1[c]ccc(NCCN)c1 + [H] | 4.927
mercapto: NCCNc1cccc(S)c1 | NCCNc1cc[c]c(S)c1 + [H] | 4.940
acetamido: CC(=O)Nc1cccc(NCCN)c1 | CC(=O)Nc1[c]ccc(NCCN)c1 + [H] | 4.943
hydroxy: NCCNc1cccc(O)c1 | NCCNc1cc[c]c(O)c1 + [H] | 4.958
methoxycarbonyl: COC(=O)c1cccc(NCCN)c1 | COC(=O)c1[c]ccc(NCCN)c1 + [H] | 4.970
acetoxy: CC(=O)Oc1cccc(NCCN)c1 | CC(=O)Oc1[c]ccc(NCCN)c1 + [H] | 4.993
chloro: NCCNc1cccc(Cl)c1 | NCCNc1cc[c]c(Cl)c1 + [H] | 4.999
methylsulfonyl: CS(=O)(=O)c1cccc(NCCN)c1 | CS(=O)(=O)c1[c]ccc(NCCN)c1 + [H] | 5.004